Isomers of C12H14O2 (calculated, gas phase, 298.15 K, machine-learned potential, ±0.01 eV)

isomer	enthalpy above the lowest of these (eV)
C/C(O)=C\C(=O)Cc1ccc(C)cc1	0.429
C/C(O)=C/C(=O)Cc1ccc(C)cc1	0.000